Tautomeric equilibria, computed (gas phase, 298.15 K, ±0.7 kcal/mol)

tautomer A: tautomer B | ΔH (A to B) (kcal/mol) | ΔG (A to B) (kcal/mol)
O=C(CCc1ccccc1)c1cccc(O)c1: O=C1C=CC=C(C(O)=CCc2ccccc2)C1 | 26.1 | 25.9
O=C(CCc1ccccc1)c1cccc(O)c1: O=C1C=CC=C(C(=O)CCc2ccccc2)C1 | 17.8 | 17.0
O=C(CCc1ccccc1)c1cccc(O)c1: OC(=CCc1ccccc1)c1cccc(O)c1 | 10.8 | 11.2
CC(C)(C)c1cc2cccc(C(N)=O)c2[nH]1: CC(C)(C)C1=CC2=CC=CC(C(N)=O)C2=N1 | 36.1 | 36.0
CC(C)(C)c1cc2cccc(C(N)=O)c2[nH]1: CC(C)(C)C1=CC2=CC=CC(C(=N)O)C2=N1 | 48.4 | 48.6
CC(C)(C)c1cc2cccc(C(N)=O)c2[nH]1: CC(C)(C)c1cc2cccc(C(=N)O)c2[nH]1 | 13.4 | 13.9
ON=CC1CCC(Oc2ncsn2)C1: O=NCC1CCC(Oc2ncsn2)C1 | 15.6 | 15.2
COC(=O)c1cccc2cc(C(N)=O)[nH]c12: COC(=O)c1cccc2c1=NC(C(=N)O)C=2 | 50.4 | 50.6
COC(=O)c1cccc2cc(C(N)=O)[nH]c12: COC(=O)C1C=CC=C2C=C(C(N)=O)N=C21 | 41.9 | 41.5
COC(=O)c1cccc2cc(C(N)=O)[nH]c12: COC(=O)c1cccc2cc(C(=N)O)[nH]c12 | 12.2 | 12.8
NCC1(C(N)=O)CCCN1: N=C(O)C1(CN)CCCN1 | 11.8 | 12.2